Calculated conformers of N#C[C@H]1CCC[C@H]2SCC[C@H]12 (gas phase, atoms numbered as in the SMILES, hydrogens last, machine-learned potential, ±0.1 kcal/mol):

conformer,shape,energy above the lowest (kcal/mol)
1,C2 on C3 equatorial; S8 on C7 equatorial; C10 on C11 equatorial,0.00
2,differs in other angles,5.82